## Vibrations, calculated (isolated molecules, harmonic)

### c1coc(C[P@@H][C@@H]2CO2)c1, C7H9O2P

Harmonic vibrations (cm^-1): 34, 39, 80, 115, 163, 279, 320, 342, 411, 608, 610, 631, 677, 734, 746, 811, 818, 829, 867, 877, 900, 914, 917, 955, 1008, 1028, 1093, 1098, 1138, 1164, 1172, 1182, 1221, 1268, 1276, 1293, 1365, 1426, 1457, 1526, 1549, 1637, 2399, 3064, 3112, 3130, 3131, 3207, 3255, 3267, 3293
Zero-point energy: 92.1 kcal/mol
Entropy at 298.15 K (vibrations below 60 cm^-1 counted as 60): 413.9 J/(mol K)
Rotational constants (GHz): 2.463, 0.687, 0.599

### c1coc(C[P@@H][C@H]2CO2)c1, C7H9O2P

Harmonic vibrations (cm^-1): 30, 37, 79, 103, 171, 290, 302, 332, 392, 603, 609, 654, 676, 731, 740, 765, 817, 823, 876, 884, 899, 917, 936, 953, 1000, 1030, 1100, 1103, 1152, 1163, 1174, 1184, 1230, 1269, 1272, 1292, 1352, 1425, 1449, 1522, 1549, 1636, 2401, 3059, 3113, 3116, 3134, 3211, 3256, 3267, 3294
Zero-point energy: 92.0 kcal/mol
Entropy at 298.15 K (vibrations below 60 cm^-1 counted as 60): 415.2 J/(mol K)
Rotational constants (GHz): 2.247, 0.716, 0.623